**Conformers, calculated (isolated molecules, atoms numbered as in the SMILES, hydrogens last, ±0.1 kcal/mol)**

CC[C@H]1C[C@@H](N(C)C)CC[C@@H]1N(C)C

{"conformer": "1", "shape": "C1-C2-C3-C4 62°; C4-C5-N6-C7 54°; C10-C11-N12-C13 71°; C2 on C3 equatorial; N6 on C5 equatorial; N12 on C11 equatorial", "delta_e_kcal_per_mol": 0.00}
{"conformer": "2", "shape": "C1-C2-C3-C4 64°; C4-C5-N6-C7 71°; C10-C11-N12-C13 70°; C2 on C3 equatorial; N6 on C5 equatorial; N12 on C11 equatorial", "delta_e_kcal_per_mol": 0.04}
{"conformer": "3", "shape": "C1-C2-C3-C4 148°; C4-C5-N6-C7 -162°; C10-C11-N12-C13 -52°; C2 on C3 equatorial; N6 on C5 equatorial; N12 on C11 equatorial", "delta_e_kcal_per_mol": 1.02}
{"conformer": "4", "shape": "C1-C2-C3-C4 59°; C4-C5-N6-C7 -60°; C10-C11-N12-C13 -81°; C2 on C3 equatorial; N6 on C5 equatorial; N12 on C11 equatorial", "delta_e_kcal_per_mol": 2.30}

CC[C@H]1C[C@H](N(C)C)CC[C@H]1S(C)(=O)=O

{"conformer": "1", "shape": "C1-C2-C3-C4 55°; C4-C5-N6-C7 -52°; C10-C11-S12-C13 -74°; C2 on C3 axial; N6 on C5 equatorial; S12 on C11 equatorial", "delta_e_kcal_per_mol": 0.00}
{"conformer": "2", "shape": "C1-C2-C3-C4 56°; C4-C5-N6-C7 -177°; C10-C11-S12-C13 -75°; C2 on C3 axial; N6 on C5 equatorial; S12 on C11 equatorial", "delta_e_kcal_per_mol": 0.07}
{"conformer": "3", "shape": "C1-C2-C3-C4 56°; C4-C5-N6-C7 163°; C10-C11-S12-C13 175°; C2 on C3 axial; N6 on C5 equatorial; S12 on C11 equatorial", "delta_e_kcal_per_mol": 0.74}
{"conformer": "4", "shape": "C1-C2-C3-C4 52°; C4-C5-N6-C7 -178°; C10-C11-S12-C13 44°; C2 on C3 axial; N6 on C5 equatorial; S12 on C11 equatorial", "delta_e_kcal_per_mol": 1.11}
{"conformer": "5", "shape": "C1-C2-C3-C4 134°; C4-C5-N6-C7 -53°; C10-C11-S12-C13 -67°; C2 on C3 axial; N6 on C5 equatorial; S12 on C11 equatorial", "delta_e_kcal_per_mol": 1.44}

CC[C@H]1C[C@H](N(C)C)CC[C@@H]1S(C)(=O)=O

{"conformer": "1", "shape": "C1-C2-C3-C4 -66°; C4-C5-N6-C7 -178°; C10-C11-S12-C13 -78°; C2 on C3 equatorial; N6 on C5 axial; S12 on C11 equatorial", "delta_e_kcal_per_mol": 0.00}
{"conformer": "2", "shape": "C1-C2-C3-C4 57°; C4-C5-N6-C7 -52°; C10-C11-S12-C13 63°; C2 on C3 axial; N6 on C5 equatorial; S12 on C11 axial", "delta_e_kcal_per_mol": 1.39}
{"conformer": "3", "shape": "C1-C2-C3-C4 167°; C4-C5-N6-C7 -73°; C10-C11-S12-C13 163°; C2 on C3 axial; N6 on C5 equatorial; S12 on C11 axial", "delta_e_kcal_per_mol": 1.47}
{"conformer": "4", "shape": "C1-C2-C3-C4 55°; C4-C5-N6-C7 63°; C10-C11-S12-C13 67°; C2 on C3 axial; N6 on C5 equatorial; S12 on C11 axial", "delta_e_kcal_per_mol": 2.30}
{"conformer": "5", "shape": "C1-C2-C3-C4 55°; C4-C5-N6-C7 63°; C10-C11-S12-C13 -77°; C2 on C3 axial; N6 on C5 equatorial; S12 on C11 axial", "delta_e_kcal_per_mol": 3.67}

CC[C@H]1C[C@@H](N(C)C)CC[C@H]1S(C)(=O)=O

{"conformer": "1", "shape": "C1-C2-C3-C4 172°; C4-C5-N6-C7 -161°; C10-C11-S12-C13 -45°; C2 on C3 equatorial; N6 on C5 equatorial; S12 on C11 axial", "delta_e_kcal_per_mol": 0.00}
{"conformer": "2", "shape": "C1-C2-C3-C4 167°; C4-C5-N6-C7 -161°; C10-C11-S12-C13 -148°; C2 on C3 equatorial; N6 on C5 equatorial; S12 on C11 axial", "delta_e_kcal_per_mol": 0.22}
{"conformer": "3", "shape": "C1-C2-C3-C4 68°; C4-C5-N6-C7 72°; C10-C11-S12-C13 -47°; C2 on C3 equatorial; N6 on C5 equatorial; S12 on C11 axial", "delta_e_kcal_per_mol": 0.62}
{"conformer": "4", "shape": "C1-C2-C3-C4 166°; C4-C5-N6-C7 -58°; C10-C11-S12-C13 -148°; C2 on C3 equatorial; N6 on C5 equatorial; S12 on C11 axial", "delta_e_kcal_per_mol": 1.06}
{"conformer": "5", "shape": "C1-C2-C3-C4 63°; C4-C5-N6-C7 167°; C10-C11-S12-C13 -76°; C2 on C3 axial; N6 on C5 axial; S12 on C11 equatorial", "delta_e_kcal_per_mol": 1.30}

CC[C@H]1C[C@@H](N)CC[C@@H]1NC(C)=O

{"conformer": "1", "shape": "C1-C2-C3-C4 -70°; C4-C5-N6-H23 63°; C8-C9-N10-C11 89°; C9-N10-C11-C12 -179°; C2 on C3 equatorial; N6 on C5 equatorial; N10 on C9 equatorial", "delta_e_kcal_per_mol": 0.00}
{"conformer": "2", "shape": "C1-C2-C3-C4 65°; C4-C5-N6-H23 -55°; C8-C9-N10-C11 101°; C9-N10-C11-C12 -178°; C2 on C3 equatorial; N6 on C5 equatorial; N10 on C9 equatorial", "delta_e_kcal_per_mol": 0.12}
{"conformer": "3", "shape": "C1-C2-C3-C4 63°; C4-C5-N6-H23 -57°; C8-C9-N10-C11 -65°; C9-N10-C11-C12 178°; C2 on C3 equatorial; N6 on C5 equatorial; N10 on C9 equatorial", "delta_e_kcal_per_mol": 1.26}
{"conformer": "4", "shape": "C1-C2-C3-C4 144°; C4-C5-N6-H23 -178°; C8-C9-N10-C11 132°; C9-N10-C11-C12 -180°; C2 on C3 equatorial; N6 on C5 equatorial; N10 on C9 equatorial", "delta_e_kcal_per_mol": 1.37}
{"conformer": "5", "shape": "C1-C2-C3-C4 64°; C4-C5-N6-H23 -179°; C8-C9-N10-C11 91°; C9-N10-C11-C12 10°; C2 on C3 equatorial; N6 on C5 equatorial; N10 on C9 equatorial", "delta_e_kcal_per_mol": 1.99}

CC[C@H]1C[C@H](OC(C)=O)CC[C@@H]1C1CC1

{"conformer": "1", "shape": "C1-C2-C3-C4 146°; C4-C5-O6-C7 82°; C5-O6-C7-C8 180°; C11-C12-C13-C14 144°; C2 on C3 equatorial; O6 on C5 axial; C13 on C12 equatorial", "delta_e_kcal_per_mol": 0.00}
{"conformer": "2", "shape": "C1-C2-C3-C4 58°; C4-C5-O6-C7 157°; C5-O6-C7-C8 177°; C11-C12-C13-C14 15°; C2 on C3 equatorial; O6 on C5 axial; C13 on C12 equatorial", "delta_e_kcal_per_mol": 0.47}
{"conformer": "3", "shape": "C1-C2-C3-C4 56°; C4-C5-O6-C7 79°; C5-O6-C7-C8 178°; C11-C12-C13-C14 -110°; C2 on C3 equatorial; O6 on C5 axial; C13 on C12 equatorial", "delta_e_kcal_per_mol": 3.83}
{"conformer": "4", "shape": "C1-C2-C3-C4 69°; C4-C5-O6-C7 81°; C5-O6-C7-C8 180°; C11-C12-C13-C14 76°", "delta_e_kcal_per_mol": 3.87}
{"conformer": "5", "shape": "C1-C2-C3-C4 67°; C4-C5-O6-C7 163°; C5-O6-C7-C8 179°; C11-C12-C13-C14 76°", "delta_e_kcal_per_mol": 3.94}